**Calculated proton affinities of NC(=O)c1cc(C(F)(F)F)co1 (gas phase, 298.15 K, ±2 kJ/mol)**

ion formed: atom | proton affinity (kJ/mol)
NC(=[OH+])c1cc(C(F)(F)F)co1: O | 851